Relaxed molecules: calculated positions (Å); atoms in the order of the SMILES, hydrogens last

atom  x (Å)   y (Å)   z (Å)
N1    1.246   1.147   1.626
C2    0.670   0.721   0.713
C3    -0.020  0.229   -0.415
N4    -0.642  -0.920  -0.317
N5    -1.181  -1.909  -0.247
H6    -0.072  0.733   -1.361

Bonds of each atom but hydrogen, with their lengths:
N1: C2 1.161
C2: N1 1.161, C3 1.411
C3: C2 1.411, N4 1.310, H6 1.073
N4: C3 1.310, N5 1.129
N5: N4 1.129

Double bonds: C3=N4, N4=N5
Triple bond: N1#C2

SMILES: N#CC=[N+]=[N-]

---

atom  x (Å)   y (Å)   z (Å)
C1    1.550   -1.100  1.028
C2    0.032   -0.963  0.924
C3    -0.442  0.215   1.771
C4    -0.621  -2.251  1.422
C5    -0.365  -0.761  -0.554
O6    -1.779  -0.671  -0.610
C7    0.302   0.423   -1.182
C8    -0.323  1.549   -1.533
C9    0.439   2.654   -2.143
O10   1.618   2.654   -2.397
O11   -0.356  3.716   -2.397
H12   1.824   -1.355  2.051
H13   2.062   -0.173  0.769
H14   1.923   -1.893  0.375
H15   -0.200  0.032   2.819
H16   0.045   1.142   1.469
H17   -1.519  0.347   1.684
H18   -1.705  -2.185  1.372
H19   -0.299  -3.106  0.825
H20   -0.331  -2.435  2.458
H21   -0.027  -1.656  -1.095
H22   -2.038  -0.626  -1.532
H23   1.368   0.357   -1.369
H24   -1.380  1.696   -1.369
H25   0.216   4.391   -2.785

Bonds of each atom but hydrogen, with their lengths:
C1: C2 1.528, H12 1.089, H13 1.090, H14 1.093
C2: C1 1.528, C3 1.526, C4 1.528, C5 1.544
C3: C2 1.526, H15 1.091, H16 1.090, H17 1.089
C4: C2 1.528, H18 1.087, H19 1.091, H20 1.091
C5: C2 1.544, O6 1.418, C7 1.497, H21 1.099
O6: C5 1.418, H22 0.959
C7: C5 1.497, C8 1.335, H23 1.084
C8: C7 1.335, C9 1.474, H24 1.080
C9: C8 1.474, O10 1.206, O11 1.351
O10: C9 1.206
O11: C9 1.351, H25 0.966

Double bonds: C7=C8, C9=O10

C5 [C@@H]: H21, O6, C7 clockwise seen from C2
C7=C8 E: C5 and C9 on opposite sides

SMILES: CC(C)(C)[C@@H](O)/C=C/C(=O)O

---

atom  x (Å)   y (Å)   z (Å)
C1    1.180   -1.055  -0.896
C2    1.322   -0.140  0.071
S3    2.567   -0.359  1.305
C4    0.545   1.105   0.122
C5    -0.792  1.163   0.004
Si6   -1.961  -0.283  -0.132
H7    1.737   -1.980  -0.884
H8    0.521   -0.862  -1.731
H9    1.894   0.223   2.304
H10   1.121   2.010   0.291
H11   -1.232  2.155   0.039
H12   -3.275  0.160   0.374
H13   -1.483  -1.425  0.666
H14   -2.141  -0.715  -1.533

Bonds of each atom but hydrogen, with their lengths:
C1: C2 1.339, H7 1.080, H8 1.081
C2: C1 1.339, S3 1.767, C4 1.468
S3: C2 1.767, H9 1.338
C4: C2 1.468, C5 1.343, H10 1.086
C5: C4 1.343, Si6 1.864, H11 1.086
Si6: C5 1.864, H12 1.476, H13 1.473, H14 1.477

Double bonds: C1=C2, C4=C5

C4=C5 Z: C2 and Si6 on the same side

SMILES: C=C(S)/C=C\[SiH3]

---

atom  x (Å)   y (Å)   z (Å)
N1    2.457   -2.897  1.691
C2    1.400   -2.550  2.005
C3    0.071   -2.079  2.385
C4    -0.215  -0.661  1.891
O5    -0.727  0.142   2.636
C6    0.122   -0.365  0.478
C7    -0.098  0.855   -0.012
C8    0.220   1.244   -1.418
O9    0.648   0.125   -2.142
C10   -1.001  1.870   -2.087
F11   -1.363  2.989   -1.456
F12   -2.047  1.052   -2.111
F13   -0.710  2.193   -3.354
H14   -0.040  -2.095  3.466
H15   -0.672  -2.748  1.949
H16   0.552   -1.144  -0.136
H17   -0.517  1.620   0.629
H18   0.978   2.035   -1.402
H19   0.939   0.412   -3.011

Bonds of each atom but hydrogen, with their lengths:
N1: C2 1.156
C2: N1 1.156, C3 1.460
C3: C2 1.460, C4 1.529, H14 1.087, H15 1.091
C4: C3 1.529, O5 1.209, C6 1.482
O5: C4 1.209
C6: C4 1.482, C7 1.333, H16 1.081
C7: C6 1.333, C8 1.493, H17 1.082
C8: C7 1.493, O9 1.400, C10 1.527, H18 1.096
O9: C8 1.400, H19 0.960
C10: C8 1.527, F11 1.335, F12 1.328, F13 1.340
F11: C10 1.335
F12: C10 1.328
F13: C10 1.340

Double bonds: C4=O5, C6=C7
Triple bond: N1#C2

C8 [C@@H]: H18, O9, C10 clockwise seen from C7
C6=C7 E: C4 and C8 on opposite sides

SMILES: N#CCC(=O)/C=C/[C@@H](O)C(F)(F)F